# Bond dissociation enthalpy by substituent (calculated, gas phase, 298.15 K, machine-learned potential, ±0.02 eV)

substituent,molecule,product,bond dissociation enthalpy (eV)
bromo,COCC(N)CBr,COC[C](N)CBr + [H],3.677
methylsulfonyl,COCC(N)CS(C)(=O)=O,COC[C](N)CS(C)(=O)=O + [H],3.828
chloro,COCC(N)CCl,COC[C](N)CCl + [H],3.851
tert-butyl,COCC(N)CC(C)(C)C,COC[C](N)CC(C)(C)C + [H],3.860
mercapto,COCC(N)CS,COC[C](N)CS + [H],3.891
dimethylamino,COCC(N)CN(C)C,COC[C](N)CN(C)C + [H],3.900
acetoxy,COCC(N)COC(C)=O,COC[C](N)COC(C)=O + [H],3.903
aminomethyl,COCC(N)CCN,COC[C](N)CCN + [H],3.913
fluoro,COCC(N)CF,COC[C](N)CF + [H],3.925
nitro,COCC(N)C[N+](=O)[O-],COC[C](N)C[N+](=O)[O-] + [H],3.928
cyclopropyl,COCC(N)CC1CC1,COC[C](N)CC1CC1 + [H],3.934
isopropyl,COCC(N)CC(C)C,COC[C](N)CC(C)C + [H],3.954
ethyl,CCCC(N)COC,CCC[C](N)COC + [H],3.956
phenyl,COCC(N)Cc1ccccc1,COC[C](N)Cc1ccccc1 + [H],3.957
methylthio,COCC(N)CSC,COC[C](N)CSC + [H],3.958
trifluoromethyl,COCC(N)CC(F)(F)F,COC[C](N)CC(F)(F)F + [H],3.958
H,COCC(C)N,COC[C](C)N + [H],3.960
acetyl,COCC(N)CC(C)=O,COC[C](N)CC(C)=O + [H],3.965
vinyl,C=CCC(N)COC,C=CC[C](N)COC + [H],3.971
hydroxymethyl,COCC(N)CCO,COC[C](N)CCO + [H],3.973
carbamoyl,COCC(N)CC(N)=O,COC[C](N)CC(N)=O + [H],3.973
methoxy,COCC(N)COC,COC[C](N)COC + [H],3.974
benzyl,COCC(N)CCc1ccccc1,COC[C](N)CCc1ccccc1 + [H],3.974
methyl,CCC(N)COC,CC[C](N)COC + [H],3.977
carboxy,COCC(N)CC(=O)O,COC[C](N)CC(=O)O + [H],3.987
ethynyl,C#CCC(N)COC,C#CC[C](N)COC + [H],3.993
formyl,COCC(N)CC=O,COC[C](N)CC=O + [H],4.003
amino,COCC(N)CN,COC[C](N)CN + [H],4.005
acetamido,COCC(N)CNC(C)=O,COC[C](N)CNC(C)=O + [H],4.014
cyano,COCC(N)CC#N,COC[C](N)CC#N + [H],4.018
hydroxy,COCC(N)CO,COC[C](N)CO + [H],4.026
methoxycarbonyl,COCC(N)CC(=O)OC,COC[C](N)CC(=O)OC + [H],4.028

substituent,molecule,product,bond dissociation enthalpy (eV)
4-nitrophenyl,COCOCc1ccc([N+](=O)[O-])cc1,COCO[CH]c1ccc([N+](=O)[O-])cc1 + [H],3.538
vinyl,C=CCOCOC,C=C[CH]OCOC + [H],3.547
4-chlorophenyl,COCOCc1ccc(Cl)cc1,COCO[CH]c1ccc(Cl)cc1 + [H],3.619
formyl,COCOCC=O,COCO[CH]C=O + [H],3.630
phenyl,COCOCc1ccccc1,COCO[CH]c1ccccc1 + [H],3.637
2-furyl,COCOCc1ccco1,COCO[CH]c1ccco1 + [H],3.646
4-cyanophenyl,COCOCc1ccc(C#N)cc1,COCO[CH]c1ccc(C#N)cc1 + [H],3.654
4-aminophenyl,COCOCc1ccc(N)cc1,COCO[CH]c1ccc(N)cc1 + [H],3.656
4-(trifluoromethyl)phenyl,COCOCc1ccc(C(F)(F)F)cc1,COCO[CH]c1ccc(C(F)(F)F)cc1 + [H],3.706
2-thienyl,COCOCc1cccs1,COCO[CH]c1cccs1 + [H],3.727
propynyl,CC#CCOCOC,CC#C[CH]OCOC + [H],3.730
4-methylphenyl,COCOCc1ccc(C)cc1,COCO[CH]c1ccc(C)cc1 + [H],3.746
4-fluorophenyl,COCOCc1ccc(F)cc1,COCO[CH]c1ccc(F)cc1 + [H],3.754
4-methoxyphenyl,COCOCc1ccc(OC)cc1,COCO[CH]c1ccc(OC)cc1 + [H],3.761
cyano,COCOCC#N,COCO[CH]C#N + [H],3.838
dihydroxyboryl,COCOCB(O)O,COCO[CH]B(O)O + [H],3.856
methoxycarbonyl,COCOCC(=O)OC,COCO[CH]C(=O)OC + [H],3.868
carbamoyl,COCOCC(N)=O,COCO[CH]C(N)=O + [H],3.896
trimethylsilyl,COCOC[Si](C)(C)C,COCO[CH][Si](C)(C)C + [H],3.960
dimethylphosphino,COCOCP(C)C,COCO[CH]P(C)C + [H],4.019
chloromethyl,COCOCCCl,COCO[CH]CCl + [H],4.027
oxiranyl,COCOCC1CO1,COCO[CH]C1CO1 + [H],4.057
dimethylamino,COCOCN(C)C,COCO[CH]N(C)C + [H],4.062
methylthio,COCOCSC,COCO[CH]SC + [H],4.064
cyclopropyl,COCOCC1CC1,COCO[CH]C1CC1 + [H],4.082
nitro,COCOC[N+](=O)[O-],COCO[CH][N+](=O)[O-] + [H],4.087
cyclobutyl,COCOCC1CCC1,COCO[CH]C1CCC1 + [H],4.113
acetamido,COCOCNC(C)=O,COCO[CH]NC(C)=O + [H],4.125
mercapto,COCOCS,COCO[CH]S + [H],4.125
difluoromethyl,COCOCC(F)F,COCO[CH]C(F)F + [H],4.172
isopropyl,COCOCC(C)C,COCO[CH]C(C)C + [H],4.173
methylsulfonyl,COCOCS(C)(=O)=O,COCO[CH]S(C)(=O)=O + [H],4.185
aminomethyl,COCOCCN,COCO[CH]CN + [H],4.187
trifluoromethyl,COCOCC(F)(F)F,COCO[CH]C(F)(F)F + [H],4.190
methylsulfinyl,COCOCS(C)=O,COCO[CH]S(C)=O + [H],4.198
H,COCOC,[CH2]OCOC + [H],4.204
cyanomethyl,COCOCCC#N,COCO[CH]CC#N + [H],4.208
propargyl,C#CCCOCOC,C#CC[CH]OCOC + [H],4.210
hydroxymethyl,COCOCCO,COCO[CH]CO + [H],4.224
chloro,COCOCCl,COCO[CH]Cl + [H],4.234